## Enthalpies of homolysis (computed, gas phase, 298.15 K, from a machine-learned potential, ±0.4 kcal/mol)

### FC(F)C1C=CC1

{"bond": "C-C", "radicals_formed": "F[CH]F + [CH]1C=CC1", "enthalpy_of_homolysis_kcal_per_mol": 87.2}
{"bond": "C-H", "radicals_formed": "FC(F)C1[CH]C=C1 + [H] (hydrogen atom)", "enthalpy_of_homolysis_kcal_per_mol": 91.2}
{"bond": "C-H", "radicals_formed": "FC(F)[C]1C=CC1 + [H] (hydrogen atom)", "enthalpy_of_homolysis_kcal_per_mol": 92.6}
{"bond": "C-H", "radicals_formed": "F[C](F)C1C=CC1 + [H] (hydrogen atom)", "enthalpy_of_homolysis_kcal_per_mol": 101.3}
{"bond": "C-H", "radicals_formed": "FC(F)C1C=[C]C1 + [H] (hydrogen atom)", "enthalpy_of_homolysis_kcal_per_mol": 112.3}
{"bond": "C-H", "radicals_formed": "FC(F)C1[C]=CC1 + [H] (hydrogen atom)", "enthalpy_of_homolysis_kcal_per_mol": 113.0}
{"bond": "C-F", "radicals_formed": "[F] (fluorine atom) + F[CH]C1C=CC1", "enthalpy_of_homolysis_kcal_per_mol": 121.1}

### FC1=CCC1

{"bond": "C-H", "radicals_formed": "FC1=CC[CH]1 + [H] (hydrogen atom)", "enthalpy_of_homolysis_kcal_per_mol": 91.9}
{"bond": "C-H", "radicals_formed": "FC1=C[CH]C1 + [H] (hydrogen atom)", "enthalpy_of_homolysis_kcal_per_mol": 94.4}
{"bond": "C-H", "radicals_formed": "FC1=[C]CC1 + [H] (hydrogen atom)", "enthalpy_of_homolysis_kcal_per_mol": 115.4}
{"bond": "C-F", "radicals_formed": "[F] (fluorine atom) + [C]1=CCC1", "enthalpy_of_homolysis_kcal_per_mol": 127.8}

### FC1C=CC1

{"bond": "C-H", "radicals_formed": "FC1[CH]C=C1 + [H] (hydrogen atom)", "enthalpy_of_homolysis_kcal_per_mol": 91.7}
{"bond": "C-H", "radicals_formed": "F[C]1C=CC1 + [H] (hydrogen atom)", "enthalpy_of_homolysis_kcal_per_mol": 92.6}
{"bond": "C-F", "radicals_formed": "[F] (fluorine atom) + [CH]1C=CC1", "enthalpy_of_homolysis_kcal_per_mol": 105.3}
{"bond": "C-H", "radicals_formed": "FC1C=[C]C1 + [H] (hydrogen atom)", "enthalpy_of_homolysis_kcal_per_mol": 112.0}
{"bond": "C-H", "radicals_formed": "FC1[C]=CC1 + [H] (hydrogen atom)", "enthalpy_of_homolysis_kcal_per_mol": 113.2}

### FCC1C=CC1

{"bond": "C-C", "radicals_formed": "[CH2]F + [CH]1C=CC1", "enthalpy_of_homolysis_kcal_per_mol": 83.2}
{"bond": "C-H", "radicals_formed": "FC[C]1C=CC1 + [H] (hydrogen atom)", "enthalpy_of_homolysis_kcal_per_mol": 90.7}
{"bond": "C-H", "radicals_formed": "FCC1[CH]C=C1 + [H] (hydrogen atom)", "enthalpy_of_homolysis_kcal_per_mol": 91.2}
{"bond": "C-H", "radicals_formed": "F[CH]C1C=CC1 + [H] (hydrogen atom)", "enthalpy_of_homolysis_kcal_per_mol": 99.0}
{"bond": "C-H", "radicals_formed": "FCC1C=[C]C1 + [H] (hydrogen atom)", "enthalpy_of_homolysis_kcal_per_mol": 111.6}
{"bond": "C-H", "radicals_formed": "FCC1[C]=CC1 + [H] (hydrogen atom)", "enthalpy_of_homolysis_kcal_per_mol": 111.8}
{"bond": "C-F", "radicals_formed": "[F] (fluorine atom) + [CH2]C1C=CC1", "enthalpy_of_homolysis_kcal_per_mol": 112.4}

### N#CC1=CC(N)C1

{"bond": "C-N", "radicals_formed": "N#CC1=C[CH]C1 + [NH2] (amino radical)", "enthalpy_of_homolysis_kcal_per_mol": 74.8}
{"bond": "C-H", "radicals_formed": "N#CC1=C[C](N)C1 + [H] (hydrogen atom)", "enthalpy_of_homolysis_kcal_per_mol": 77.8}
{"bond": "C-H", "radicals_formed": "N#CC1=CC(N)[CH]1 + [H] (hydrogen atom)", "enthalpy_of_homolysis_kcal_per_mol": 92.8}
{"bond": "N-H", "radicals_formed": "N#CC1=CC([NH])C1 + [H] (hydrogen atom)", "enthalpy_of_homolysis_kcal_per_mol": 101.4}
{"bond": "C-H", "radicals_formed": "N#CC1=[C]C(N)C1 + [H] (hydrogen atom)", "enthalpy_of_homolysis_kcal_per_mol": 112.3}
{"bond": "C-C", "radicals_formed": "[C]#N + NC1C=[C]C1", "enthalpy_of_homolysis_kcal_per_mol": 133.9}

### N#CC1=CCC1

{"bond": "C-H", "radicals_formed": "N#CC1=C[CH]C1 + [H] (hydrogen atom)", "enthalpy_of_homolysis_kcal_per_mol": 87.9}
{"bond": "C-H", "radicals_formed": "N#CC1=CC[CH]1 + [H] (hydrogen atom)", "enthalpy_of_homolysis_kcal_per_mol": 92.9}
{"bond": "C-H", "radicals_formed": "N#CC1=[C]CC1 + [H] (hydrogen atom)", "enthalpy_of_homolysis_kcal_per_mol": 113.1}
{"bond": "C-C", "radicals_formed": "[C]#N + [C]1=CCC1", "enthalpy_of_homolysis_kcal_per_mol": 134.5}

### N#CC1C=CC1

{"bond": "C-H", "radicals_formed": "N#C[C]1C=CC1 + [H] (hydrogen atom)", "enthalpy_of_homolysis_kcal_per_mol": 85.3}
{"bond": "C-H", "radicals_formed": "N#CC1[CH]C=C1 + [H] (hydrogen atom)", "enthalpy_of_homolysis_kcal_per_mol": 91.8}
{"bond": "C-C", "radicals_formed": "[C]#N + [CH]1C=CC1", "enthalpy_of_homolysis_kcal_per_mol": 111.3}
{"bond": "C-H", "radicals_formed": "N#CC1C=[C]C1 + [H] (hydrogen atom)", "enthalpy_of_homolysis_kcal_per_mol": 113.3}
{"bond": "C-H", "radicals_formed": "N#CC1[C]=CC1 + [H] (hydrogen atom)", "enthalpy_of_homolysis_kcal_per_mol": 113.6}

### N#CCC1=CCC1

{"bond": "C-H", "radicals_formed": "N#C[CH]C1=CCC1 + [H] (hydrogen atom)", "enthalpy_of_homolysis_kcal_per_mol": 79.9}
{"bond": "C-H", "radicals_formed": "N#CCC1=CC[CH]1 + [H] (hydrogen atom)", "enthalpy_of_homolysis_kcal_per_mol": 91.6}
{"bond": "C-H", "radicals_formed": "N#CCC1=C[CH]C1 + [H] (hydrogen atom)", "enthalpy_of_homolysis_kcal_per_mol": 91.8}
{"bond": "C-C", "radicals_formed": "[CH2]C#N + [C]1=CCC1", "enthalpy_of_homolysis_kcal_per_mol": 96.3}
{"bond": "C-C", "radicals_formed": "[C]#N + [CH2]C1=CCC1", "enthalpy_of_homolysis_kcal_per_mol": 104.9}
{"bond": "C-H", "radicals_formed": "N#CCC1=[C]CC1 + [H] (hydrogen atom)", "enthalpy_of_homolysis_kcal_per_mol": 112.1}